Calculated bond dissociation enthalpies (isolated molecules, 298.15 K, from a machine-learned potential, ±2 kJ/mol)

COC(C)CS(C)(=O)=O:

| bond | radicals formed | bond dissociation enthalpy (kJ/mol) |
| --- | --- | --- |
| C-O | methyl radical, [CH3] + CC([O])CS(C)(=O)=O | 357 |
| C-O | methoxy radical, C[O] + C[CH]CS(C)(=O)=O | 357 |
| C-C | CO[CH]CS(C)(=O)=O + methyl radical, [CH3] | 356 |
| C-C | C[CH]OC + [CH2]S(C)(=O)=O | 375 |
| C-S | [CH2]C(C)OC + C[S](=O)=O | 311 |
| C-S | COC(C)C[S](=O)=O + methyl radical, [CH3] | 302 |
| C-H | [CH2]OC(C)CS(C)(=O)=O + hydrogen atom, [H] | 404 |
| C-H | CO[C](C)CS(C)(=O)=O + hydrogen atom, [H] | 391 |
| C-H | [CH2]C(CS(C)(=O)=O)OC + hydrogen atom, [H] | 428 |
| C-H | COC(C)[CH]S(C)(=O)=O + hydrogen atom, [H] | 428 |
| C-H | [CH2]S(=O)(=O)CC(C)OC + hydrogen atom, [H] | 436 |

COC(C)CSC:

| bond | radicals formed | bond dissociation enthalpy (kJ/mol) |
| --- | --- | --- |
| C-O | methyl radical, [CH3] + CSCC(C)[O] | 348 |
| C-O | methoxy radical, C[O] + C[CH]CSC | 354 |
| C-C | CO[CH]CSC + methyl radical, [CH3] | 353 |
| C-C | C[CH]OC + [CH2]SC | 325 |
| C-S | [CH2]C(C)OC + C[S] | 309 |
| C-S | COC(C)C[S] + methyl radical, [CH3] | 306 |
| C-H | [CH2]OC(C)CSC + hydrogen atom, [H] | 400 |
| C-H | CO[C](C)CSC + hydrogen atom, [H] | 389 |
| C-H | [CH2]C(CSC)OC + hydrogen atom, [H] | 429 |
| C-H | COC(C)[CH]SC + hydrogen atom, [H] | 385 |
| C-H | [CH2]SCC(C)OC + hydrogen atom, [H] | 391 |

COC(C)Cc1ccccc1:

| bond | radicals formed | bond dissociation enthalpy (kJ/mol) |
| --- | --- | --- |
| C-O | methyl radical, [CH3] + CC([O])Cc1ccccc1 | 350 |
| C-O | methoxy radical, C[O] + C[CH]Cc1ccccc1 | 362 |
| C-C | CO[CH]Cc1ccccc1 + methyl radical, [CH3] | 361 |
| C-C | C[CH]OC + benzyl radical, [CH2]c1ccccc1 | 308 |
| C-C | [CH2]C(C)OC + phenyl radical, [c]1ccccc1 | 435 |
| C-H | [CH2]OC(C)Cc1ccccc1 + hydrogen atom, [H] | 398 |
| C-H | CO[C](C)Cc1ccccc1 + hydrogen atom, [H] | 397 |
| C-H | [CH2]C(Cc1ccccc1)OC + hydrogen atom, [H] | 427 |
| C-H | COC(C)[CH]c1ccccc1 + hydrogen atom, [H] | 371 |
| C-H | COC(C)Cc1[c]cccc1 + hydrogen atom, [H] | 470 |
| C-H | COC(C)Cc1c[c]ccc1 + hydrogen atom, [H] | 470 |
| C-H | COC(C)Cc1cc[c]cc1 + hydrogen atom, [H] | 472 |

COCC(C)Cc1ccccc1:

| bond | radicals formed | bond dissociation enthalpy (kJ/mol) |
| --- | --- | --- |
| C-O | methyl radical, [CH3] + CC(C[O])Cc1ccccc1 | 351 |
| C-O | methoxy radical, C[O] + [CH2]C(C)Cc1ccccc1 | 364 |
| C-C | [CH2]OC + C[CH]Cc1ccccc1 | 363 |
| C-C | COC[CH]Cc1ccccc1 + methyl radical, [CH3] | 377 |
| C-C | C[CH]COC + benzyl radical, [CH2]c1ccccc1 | 327 |
| C-C | [CH2]C(C)COC + phenyl radical, [c]1ccccc1 | 434 |
| C-H | [CH2]OCC(C)Cc1ccccc1 + hydrogen atom, [H] | 402 |
| C-H | CO[CH]C(C)Cc1ccccc1 + hydrogen atom, [H] | 400 |
| C-H | COC[C](C)Cc1ccccc1 + hydrogen atom, [H] | 409 |
| C-H | [CH2]C(COC)Cc1ccccc1 + hydrogen atom, [H] | 427 |
| C-H | COCC(C)[CH]c1ccccc1 + hydrogen atom, [H] | 372 |
| C-H | COCC(C)Cc1[c]cccc1 + hydrogen atom, [H] | 470 |
| C-H | COCC(C)Cc1c[c]ccc1 + hydrogen atom, [H] | 470 |
| C-H | COCC(C)Cc1cc[c]cc1 + hydrogen atom, [H] | 472 |

COCC(C)N(C)C:

| bond | radicals formed | bond dissociation enthalpy (kJ/mol) |
| --- | --- | --- |
| C-O | methyl radical, [CH3] + CC(C[O])N(C)C | 334 |
| C-O | methoxy radical, C[O] + [CH2]C(C)N(C)C | 356 |
| C-C | [CH2]OC + C[CH]N(C)C | 322 |
| C-C | COC[CH]N(C)C + methyl radical, [CH3] | 334 |
| C-N | C[CH]COC + C[N]C | 323 |
| C-N | C[N]C(C)COC + methyl radical, [CH3] | 319 |
| C-H | [CH2]OCC(C)N(C)C + hydrogen atom, [H] | 402 |
| C-H | CO[CH]C(C)N(C)C + hydrogen atom, [H] | 395 |
| C-H | COC[C](C)N(C)C + hydrogen atom, [H] | 379 |
| C-H | [CH2]C(COC)N(C)C + hydrogen atom, [H] | 425 |
| C-H | [CH2]N(C)C(C)COC + hydrogen atom, [H] | 381 |

COCC(C)NC(C)=O:

| bond | radicals formed | bond dissociation enthalpy (kJ/mol) |
| --- | --- | --- |
| C-O | methyl radical, [CH3] + CC(=O)NC(C)C[O] | 350 |
| C-O | methoxy radical, C[O] + [CH2]C(C)NC(C)=O | 366 |
| C-C | [CH2]OC + C[CH]NC(C)=O | 342 |
| C-C | COC[CH]NC(C)=O + methyl radical, [CH3] | 353 |
| C-N | C[CH]COC + CC([NH])=O | 409 |
| C-N | COCC(C)[NH] + acetyl radical, C[C]=O | 407 |
| C-C | COCC(C)N[C]=O + methyl radical, [CH3] | 369 |
| C-H | [CH2]OCC(C)NC(C)=O + hydrogen atom, [H] | 404 |
| C-H | CO[CH]C(C)NC(C)=O + hydrogen atom, [H] | 405 |
| C-H | COC[C](C)NC(C)=O + hydrogen atom, [H] | 395 |
| C-H | [CH2]C(COC)NC(C)=O + hydrogen atom, [H] | 431 |
| N-H | COCC(C)[N]C(C)=O + hydrogen atom, [H] | 452 |
| C-H | [CH2]C(=O)NC(C)COC + hydrogen atom, [H] | 414 |